Isomers of C7H8F2O4 (computed, isolated molecules, 298.15 K, machine-learned potential, ±0.01 eV)

isomer: enthalpy above the lowest of these (eV)
COC(=O)COC(=O)/C=C/C(F)F: 0.000
COC(=O)COC(=O)/C=C\C(F)F: 0.051